Computed acidities (isolated molecules, 298.15 K, ±2 kJ/mol)

O=[N+]([O-])C1C=CCC=C1

{"ion_formed": "O=[N+]([O-])[C-]1C=CCC=C1", "atom": "C", "deprotonation_enthalpy_kj_per_mol": 1407.5}

C1CC2OCNCC2O1

{"ion_formed": "C1CC2OC[N-]CC2O1", "atom": "N", "deprotonation_enthalpy_kj_per_mol": 1602.1}

N#CC1COC1=O

{"ion_formed": "N#C[C-]1COC1=O", "atom": "C", "deprotonation_enthalpy_kj_per_mol": 1406.1}

CC(CCF)S(C)(=O)=O

{"ion_formed": "[CH2-]S(=O)(=O)C(C)CCF", "atom": "C", "deprotonation_enthalpy_kj_per_mol": 1511.1}
{"ion_formed": "C[C-](CCF)S(C)(=O)=O", "atom": "C", "deprotonation_enthalpy_kj_per_mol": 1523.5}